Conformers (computed, gas phase, atoms numbered as in the SMILES, hydrogens last, ±0.004 eV)

**NC(=O)OC[C@H](N)SCOc1nsc(B(O)O)n1**

conformer: shape, ΔE (eV)
1: H19-N1-C2-O3 15°; N1-C2-O4-C5 -177°; C2-O4-C5-C6 -78°; O4-C5-C6-N7 -72°; C5-C6-N7-H24 -63°, 0.000
2: H19-N1-C2-O3 -156°; N1-C2-O4-C5 -177°; C2-O4-C5-C6 77°; O4-C5-C6-N7 -177°; C5-C6-N7-H24 -180°, 0.003
3: H19-N1-C2-O3 164°; N1-C2-O4-C5 -178°; C2-O4-C5-C6 -179°; O4-C5-C6-N7 -64°; C5-C6-N7-H24 51°, 0.007
4: H19-N1-C2-O3 -163°; N1-C2-O4-C5 178°; C2-O4-C5-C6 166°; O4-C5-C6-N7 -69°; C5-C6-N7-H24 172°, 0.297

**COC(=O)c1cc(F)nc(C=O)c1**

1: C1-O2-C3-O4 0°; O2-C3-C5-C6 179°; N9-C10-C11-O12 180°, 0.000
2: C1-O2-C3-O4 0°; O2-C3-C5-C6 1°; N9-C10-C11-O12 180°, 0.015
3: C1-O2-C3-O4 0°; O2-C3-C5-C6 0°; N9-C10-C11-O12 0°, 0.159
4: C1-O2-C3-O4 0°; O2-C3-C5-C6 -180°; N9-C10-C11-O12 0°, 0.165

**C=CCCC(=O)O[C@H](C=C)C(=C)C**

1: C1-C2-C3-C4 -114°; C2-C3-C4-C5 -66°; C3-C4-C5-O6 -21°; C4-C5-O7-C8 -180°; C5-O7-C8-C9 -151°, 0.000
2: C1-C2-C3-C4 118°; C2-C3-C4-C5 178°; C3-C4-C5-O6 3°; C4-C5-O7-C8 -177°; C5-O7-C8-C9 -156°, 0.008
3: C1-C2-C3-C4 2°; C2-C3-C4-C5 69°; C3-C4-C5-O6 37°; C4-C5-O7-C8 -177°; C5-O7-C8-C9 -148°, 0.010
4: C1-C2-C3-C4 118°; C2-C3-C4-C5 178°; C3-C4-C5-O6 -7°; C4-C5-O7-C8 177°; C5-O7-C8-C9 -86°, 0.014
5: C1-C2-C3-C4 0°; C2-C3-C4-C5 -179°; C3-C4-C5-O6 1°; C4-C5-O7-C8 -177°; C5-O7-C8-C9 -149°, 0.015

**CP(C)C/C(CF)=N/O**

1: C1-P2-C4-C5 39°; P2-C4-C5-C6 -89°; C4-C5-C6-F7 -4°; C5-N8-O9-H20 -178°, 0.000
2: C1-P2-C4-C5 178°; P2-C4-C5-C6 -76°; C4-C5-C6-F7 -15°; C5-N8-O9-H20 -177°, 0.007
3: C1-P2-C4-C5 177°; P2-C4-C5-C6 171°; C4-C5-C6-F7 2°; C5-N8-O9-H20 -178°, 0.059
4: C1-P2-C4-C5 179°; P2-C4-C5-C6 -83°; C4-C5-C6-F7 -16°; C5-N8-O9-H20 -178°, 0.061

**N=C(CCCl)OCCl**

1: N1-C2-C3-C4 -126°; C2-C3-C4-Cl5 62°; N1-C2-O6-C7 -4°; C2-O6-C7-Cl8 -84°, 0.000
2: N1-C2-C3-C4 10°; C2-C3-C4-Cl5 -70°; N1-C2-O6-C7 6°; C2-O6-C7-Cl8 82°, 0.025
3: N1-C2-C3-C4 -123°; C2-C3-C4-Cl5 62°; N1-C2-O6-C7 3°; C2-O6-C7-Cl8 178°, 0.045
4: N1-C2-C3-C4 7°; C2-C3-C4-Cl5 -71°; N1-C2-O6-C7 2°; C2-O6-C7-Cl8 177°, 0.072
5: N1-C2-C3-C4 -122°; C2-C3-C4-Cl5 179°; N1-C2-O6-C7 0°; C2-O6-C7-Cl8 178°, 0.073

**N#C[C@](O)([SiH3])CS**

1: C2-C3-O4-H8 73°; C2-C3-C6-S7 -67°; C3-C6-S7-H14 68°, 0.000
2: C2-C3-O4-H8 64°; C2-C3-C6-S7 -69°; C3-C6-S7-H14 -91°, 0.077
3: C2-C3-O4-H8 -63°; C2-C3-C6-S7 68°; C3-C6-S7-H14 -64°, 0.106
4: C2-C3-O4-H8 -58°; C2-C3-C6-S7 173°; C3-C6-S7-H14 58°, 0.145
5: C2-C3-O4-H8 -48°; C2-C3-C6-S7 -58°; C3-C6-S7-H14 -60°, 0.154